## Calculated reaction enthalpies from bond strengths (isolated molecules, 298.15 K, bond dissociation enthalpies in kcal/mol, ±0.6 kcal/mol)

CC(C)(C)c1cccnc1C(=O)O + hydrogen chloride, Cl -> CC(C)(C)c1ccc(Cl)nc1C(=O)O + hydrogen, [H][H]
Broken: C-H in CC(C)(C)c1cccnc1C(=O)O 109.1, Cl-H in hydrogen chloride, Cl 103.0
Formed: C-Cl in CC(C)(C)c1ccc(Cl)nc1C(=O)O 93.6, H-H in hydrogen, [H][H] 104.1
ΔH = 212.1 - 197.7 = 14.4 kcal/mol